## Geometry (calculated, isolated molecules, Å, at the energy minimum)

22
C8H11BrN2
H -3.02 0.76 -1.88
Br 2.00 1.01 3.91
H 0.31 2.06 -0.83
H 1.32 -3.45 1.80
C 1.21 -2.38 1.69
H 0.36 -2.55 -0.27
C 0.51 -0.49 0.35
N -2.22 0.54 -2.46
H -0.42 1.38 -3.06
C 1.62 -1.54 2.72
C -0.50 1.34 -0.93
C 0.91 0.36 1.38
N 0.00 -0.01 -0.85
H -0.60 -0.66 -1.33
H 0.80 1.43 1.29
H -1.22 1.56 -0.13
C -1.17 1.54 -2.28
C 1.46 -0.18 2.53
H -1.52 2.57 -2.36
H -2.55 0.53 -3.42
C 0.66 -1.88 0.52
H 2.05 -1.93 3.63

Structure: NCCNc1cccc(Br)c1

17
C6H8N2O
H 0.62 2.83 -1.65
N -0.23 1.55 -0.29
H -0.21 2.26 0.43
C 0.72 1.80 -1.34
H 0.35 -0.84 -1.49
O 2.07 1.63 -0.97
H 2.21 0.72 -0.72
H -0.08 -3.04 -0.44
C -0.92 0.09 1.50
C -0.07 -0.89 -0.50
H 0.47 1.16 -2.19
C -0.31 -2.13 0.09
H -1.18 0.97 2.09
H -1.05 -3.13 1.84
C -0.38 0.26 0.22
C -0.85 -2.18 1.36
N -1.16 -1.08 2.07

Structure: OCNc1cccnc1

17
C5H6N4O2
H 1.61 -1.75 -2.52
C 1.49 1.09 -1.01
H -2.14 0.12 0.71
H 2.00 2.04 -0.97
N -0.01 1.92 0.73
N 0.17 -1.28 -1.14
C 0.39 0.86 -0.20
H -2.07 -1.44 -0.11
H -0.70 -0.75 2.38
O -0.51 1.59 1.79
O 0.21 3.07 0.38
C -1.51 -0.74 0.51
N -1.20 -1.39 1.78
C -0.29 -0.35 -0.28
C 1.25 -0.98 -1.85
N 1.94 0.17 -1.84
H -0.61 -2.20 1.62

Structure: NCc1ncncc1[N+](=O)[O-]

19
C6H8O5
O 2.18 -0.99 -0.53
H 1.41 -1.31 -0.04
H 1.66 1.24 -1.90
H 1.87 2.37 -0.52
O -0.66 0.24 -2.47
H 3.48 0.54 -0.37
C -2.70 -1.17 1.38
O -0.38 1.71 0.55
C -1.47 -0.95 0.57
H -2.47 -1.81 2.23
C 1.56 1.37 -0.82
H -3.48 -1.62 0.77
C -0.73 0.27 -1.29
O -1.76 -0.37 -0.63
C 2.45 0.33 -0.11
H -3.06 -0.21 1.73
C 0.14 1.18 -0.40
H 2.33 0.43 0.97
O -0.35 -1.26 0.88

Structure: CC(=O)OC(=O)C(=O)CCO

25
C7H14N2O2
C -0.73 0.32 1.25
H -5.02 2.08 0.79
H 3.32 -0.11 0.87
H -3.37 0.53 1.87
C 1.39 -0.78 -1.27
H 2.17 -1.39 1.31
O -0.71 0.43 2.44
C -4.18 1.67 0.23
C 2.98 -1.13 0.63
C -3.04 1.27 1.15
C 3.65 -1.42 -1.69
N 0.30 -0.30 -0.76
H -3.86 2.43 -0.49
H 1.32 -0.85 -2.34
H 3.27 -1.54 -2.70
N 2.56 -1.25 -0.76
H -1.50 1.43 -0.38
H 4.33 -0.56 -1.68
C -1.87 0.71 0.35
O 0.39 -0.20 0.66
H -4.55 0.82 -0.34
H 3.80 -1.81 0.78
H -2.70 2.13 1.72
H -2.17 -0.16 -0.23
H 4.22 -2.31 -1.43

Structure: CCCC(=O)O/N=C\N(C)C